# Bond strengths, calculated (isolated molecules, 298.15 K, some bonds left out, from a machine-learned potential, ±1.9 kJ/mol)

## CS(=O)CC(S)CC=O

bond,radicals formed,bond dissociation enthalpy (kJ/mol)
C-S,[CH3] (methyl radical) + O=CCC(S)C[S]=O,229
C-S,C[S]=O + [CH2]C(S)CC=O,227
C-C,[CH2]S(C)=O + O=CC[CH]S,352
C-S,CS(=O)C[CH]CC=O + [SH] (sulfanyl radical),298
C-C,CS(=O)C[CH]S + [CH2]C=O,313
C-C,[CH2]C(S)CS(C)=O + [CH]=O (formyl radical),349
C-H,[CH2]S(=O)CC(S)CC=O + [H] (hydrogen atom),426
C-H,CS(=O)[CH]C(S)CC=O + [H] (hydrogen atom),408
C-H,CS(=O)C[C](S)CC=O + [H] (hydrogen atom),376
S-H,CS(=O)CC([S])CC=O + [H] (hydrogen atom),367
C-H,CS(=O)CC(S)[CH]C=O + [H] (hydrogen atom),380
C-H,CS(=O)CC(S)C[C]=O + [H] (hydrogen atom),376

## CSCNC(=O)CF

bond,radicals formed,bond dissociation enthalpy (kJ/mol)
C-S,[CH3] (methyl radical) + O=C(CF)NC[S],315
C-S,C[S] + [CH2]NC(=O)CF,282
C-N,[CH2]SC + [NH]C(=O)CF,390
C-N,CSC[NH] + O=[C]CF,419
C-C,CSCN[C]=O + [CH2]F,373
C-F,[CH2]C(=O)NCSC + [F] (fluorine atom),453
C-H,[CH2]SCNC(=O)CF + [H] (hydrogen atom),395
C-H,CS[CH]NC(=O)CF + [H] (hydrogen atom),383
N-H,CSC[N]C(=O)CF + [H] (hydrogen atom),467
C-H,CSCNC(=O)[CH]F + [H] (hydrogen atom),399

## CC(=O)C=C(O)C(N)=O

bond,radicals formed,bond dissociation enthalpy (kJ/mol)
C-C,[CH3] (methyl radical) + NC(=O)C(O)=C[C]=O,378
C-C,C[C]=O (acetyl radical) + [CH]=C(O)C(N)=O,443
C-O,CC(=O)C=[C]C(N)=O + [OH] (hydroxyl radical),508
C-N,CC(=O)C=C(O)[C]=O + [NH2] (amino radical),438
C-H,[CH2]C(=O)C=C(O)C(N)=O + [H] (hydrogen atom),401
C-H,CC(=O)[C]=C(O)C(N)=O + [H] (hydrogen atom),479
O-H,CC(=O)C=C([O])C(N)=O + [H] (hydrogen atom),398
N-H,CC(=O)C=C(O)C([NH])=O + [H] (hydrogen atom),489

## FCc1cc[nH]n1

bond,radicals formed,bond dissociation enthalpy (kJ/mol)
C-F,[F] (fluorine atom) + [CH2]c1cc[nH]n1,421
C-C,[CH2]F + [c]1cc[nH]n1,454
C-H,F[CH]c1cc[nH]n1 + [H] (hydrogen atom),377
C-H,FCc1[c]c[nH]n1 + [H] (hydrogen atom),504
C-H,FCc1c[c][nH]n1 + [H] (hydrogen atom),498
N-H,FCC1=N[N]C=C1 + [H] (hydrogen atom),447

## CC(C)(F)CF

bond,radicals formed,bond dissociation enthalpy (kJ/mol)
C-C,[CH3] (methyl radical) + C[C](F)CF,388
C-F,C[C](C)CF + [F] (fluorine atom),482
C-C,C[C](C)F + [CH2]F,382
C-F,[CH2]C(C)(C)F + [F] (fluorine atom),473
C-H,[CH2]C(C)(F)CF + [H] (hydrogen atom),434
C-H,CC(C)(F)[CH]F + [H] (hydrogen atom),420

## COc1cnccn1

bond,radicals formed,bond dissociation enthalpy (kJ/mol)
C-O,[CH3] (methyl radical) + [O]c1cnccn1,307
C-O,C[O] (methoxy radical) + [c]1cnccn1,436
C-H,[CH2]Oc1cnccn1 + [H] (hydrogen atom),413
C-H,COc1[c]nccn1 + [H] (hydrogen atom),450
C-H,COc1cn[c]cn1 + [H] (hydrogen atom),459
C-H,COc1cnc[c]n1 + [H] (hydrogen atom),453

## C#Cc1ccncc1C

bond,radicals formed,bond dissociation enthalpy (kJ/mol)
C-C,[C]#C + Cc1[c]ccnc1,582
C-C,C#Cc1[c]cncc1 + [CH3] (methyl radical),444
C-H,[C]#Cc1ccncc1C + [H] (hydrogen atom),554
C-H,C#Cc1[c]cncc1C + [H] (hydrogen atom),478
C-H,C#Cc1c[c]ncc1C + [H] (hydrogen atom),451
C-H,C#Cc1ccn[c]c1C + [H] (hydrogen atom),449
C-H,C#Cc1ccncc1[CH2] + [H] (hydrogen atom),375

## FC(F)C1=CCCC1

bond,radicals formed,bond dissociation enthalpy (kJ/mol)
C-F,[F] (fluorine atom) + F[CH]C1=CCCC1,444
C-C,F[CH]F + [C]1=CCCC1,458
C-H,F[C](F)C1=CCCC1 + [H] (hydrogen atom),383
C-H,FC(F)C1=[C]CCC1 + [H] (hydrogen atom),479
C-H,FC(F)C1=C[CH]CC1 + [H] (hydrogen atom),352
C-H,FC(F)C1=CC[CH]C1 + [H] (hydrogen atom),405
C-H,FC(F)C1=CCC[CH]1 + [H] (hydrogen atom),362